Distorted molecules: calculated positions (Å), relaxed positions (Å), forces (eV/Å, ±0.009) and work on the way back, half of force times distance (eV); atoms in the order of the SMILES, hydrogens last

## C=CC/C=C\C=C\CC(C)=O

Positions:
C1 -2.829 1.432 -1.943
C2 -3.425 0.501 -1.199
C3 -3.151 0.246 0.260
C4 -2.311 1.295 0.921
C5 -0.994 1.215 1.164
C6 -0.133 0.099 0.814
C7 1.085 -0.097 0.993
C8 2.078 -1.059 0.728
C9 3.341 -0.623 0.006
C10 4.110 -1.716 -0.690
O11 3.712 0.528 0.000
H12 -2.081 2.093 -1.527
H13 -3.078 1.549 -2.988
H14 -4.165 -0.145 -1.657
H15 -2.695 -0.741 0.363
H16 -4.110 0.181 0.781
H17 -2.824 2.207 1.202
H18 -0.509 2.052 1.654
H19 -0.573 -0.739 0.285
H20 1.637 0.914 1.598
H21 1.554 -1.803 0.124
H22 2.420 -1.589 1.626
H23 3.575 -1.997 -1.598
H24 4.175 -2.606 -0.065
H25 5.102 -1.364 -0.954

Relaxed positions:
C1 -2.829 1.432 -1.943
C2 -3.425 0.501 -1.199
C3 -3.151 0.246 0.260
C4 -2.311 1.295 0.921
C5 -0.994 1.215 1.164
C6 -0.133 0.099 0.814
C7 1.177 0.071 1.094
C8 2.078 -1.059 0.728
C9 3.341 -0.623 0.006
C10 4.110 -1.716 -0.690
O11 3.712 0.528 0.000
H12 -2.081 2.093 -1.527
H13 -3.078 1.549 -2.988
H14 -4.165 -0.145 -1.657
H15 -2.695 -0.741 0.363
H16 -4.110 0.181 0.781
H17 -2.824 2.207 1.202
H18 -0.509 2.052 1.654
H19 -0.573 -0.739 0.285
H20 1.637 0.914 1.598
H21 1.554 -1.803 0.124
H22 2.420 -1.589 1.626
H23 3.575 -1.997 -1.598
H24 4.175 -2.606 -0.065
H25 5.102 -1.364 -0.954

Forces:
C1 -0.011 -0.015 0.015
C2 0.017 0.036 0.006
C3 -0.049 -0.007 0.015
C4 0.075 -0.110 -0.042
C5 0.240 0.193 0.143
C6 -5.802 -1.097 -1.857
C7 6.998 6.637 4.817
C8 0.335 -2.746 -1.147
C9 -0.005 0.425 -0.048
C10 -0.030 -0.013 0.080
O11 -0.010 -0.084 -0.017
H12 0.005 0.003 -0.003
H13 0.003 -0.001 -0.009
H14 -0.008 -0.011 -0.001
H15 0.009 0.007 0.001
H16 0.015 0.008 -0.012
H17 0.030 -0.008 0.006
H18 0.050 -0.008 0.004
H19 -0.814 -0.029 -0.199
H20 -1.386 -2.643 -1.550
H21 0.476 -0.655 -0.236
H22 -0.106 0.120 0.028
H23 -0.028 -0.008 -0.016
H24 0.003 -0.016 0.008
H25 -0.008 0.020 0.015

Work:
C1 0.000
C2 0.000
C3 0.000
C4 0.000
C5 0.000
C6 0.000
C7 1.123
C8 0.000
C9 0.000
C10 0.000
O11 0.000
H12 0.000
H13 0.000
H14 0.000
H15 0.000
H16 0.000
H17 0.000
H18 0.000
H19 0.000
H20 0.000
H21 0.000
H22 0.000
H23 0.000
H24 0.000
H25 0.000

Sum of the work: 1.123 eV. Energy above the relaxed shape: 1.262 eV

## FC(F)(F)c1ccc([C@H]2C[C@@H]2Cl)cc1

Positions:
F1 -1.135 -1.857 -3.682
C2 -0.003 -2.057 -2.968
F3 -0.048 -3.373 -2.635
F4 1.024 -1.891 -3.820
C5 0.068 -1.220 -1.695
C6 0.791 -1.670 -0.589
C7 0.934 -0.669 0.546
C8 0.217 0.446 0.390
C9 0.381 1.451 1.399
C10 -0.973 1.965 2.244
C11 -0.014 1.072 2.905
Cl12 0.828 1.464 4.308
C13 -0.551 0.967 -0.683
C14 -0.668 -0.061 -1.809
H15 1.350 -2.474 -0.618
H16 1.459 -0.973 1.369
H17 1.195 2.124 1.616
H18 -0.803 3.143 2.550
H19 -1.836 1.847 1.928
H20 -0.548 0.006 2.988
H21 -1.115 1.981 -0.708
H22 -1.203 0.337 -2.784

Relaxed positions:
F1 -1.113 -1.981 -3.650
C2 0.022 -2.129 -2.958
F3 0.111 -3.415 -2.604
F4 1.029 -1.892 -3.811
C5 0.079 -1.215 -1.771
C6 0.822 -1.579 -0.653
C7 0.905 -0.712 0.428
C8 0.252 0.521 0.404
C9 0.362 1.456 1.559
C10 -0.875 2.054 2.185
C11 -0.088 1.012 2.913
Cl12 0.848 1.482 4.318
C13 -0.491 0.870 -0.723
C14 -0.577 0.010 -1.810
H15 1.321 -2.536 -0.625
H16 1.476 -0.994 1.302
H17 1.235 2.096 1.560
H18 -0.810 3.065 2.553
H19 -1.836 1.756 1.791
H20 -0.505 0.023 3.018
H21 -1.008 1.819 -0.744
H22 -1.159 0.284 -2.677

Forces:
F1 0.652 0.293 0.322
C2 -0.547 -1.418 0.142
F3 0.437 0.377 -0.190
F4 -0.343 0.098 0.574
C5 -0.347 -0.960 -1.512
C6 -1.945 7.067 2.023
C7 -1.557 -4.860 -5.924
C8 -0.802 4.179 -0.185
C9 -2.334 1.468 6.340
C10 10.839 5.984 2.289
C11 -3.273 -4.016 -2.350
Cl12 0.869 0.573 0.934
C13 -0.766 -3.760 -3.138
C14 -0.683 5.511 1.214
H15 2.390 -4.083 -0.110
H16 1.198 -0.159 2.005
H17 0.297 0.302 -1.232
H18 -0.475 -3.016 -0.755
H19 -7.796 -2.076 -2.718
H20 1.678 2.075 -0.098
H21 1.335 -2.099 0.258
H22 1.174 -1.481 2.108

Work:
F1 -0.006
C2 0.045
F3 0.024
F4 0.002
C5 0.053
C6 0.227
C7 0.477
C8 0.141
C9 0.533
C10 0.730
C11 0.232
Cl12 0.019
C13 0.222
C14 0.164
H15 0.092
H16 -0.055
H17 0.036
H18 0.118
H19 0.281
H20 0.052
H21 0.237
H22 0.178

Sum of the work: 3.801 eV. Energy above the relaxed shape: 3.944 eV

## C=C(C)/C=C\C(=C)c1ccc(C#N)cc1

Positions:
C1 2.050 -0.887 0.232
C2 1.220 -1.233 1.235
C3 1.419 -0.625 2.598
C4 0.199 -2.263 1.083
C5 -0.720 -2.353 0.092
C6 -0.972 -1.381 -1.012
C7 -1.495 -1.882 -2.200
C8 -0.756 0.098 -0.829
C9 -1.197 0.672 0.339
C10 -1.022 2.030 0.532
C11 -0.445 2.829 -0.476
C12 -0.233 4.271 -0.309
N13 -0.129 5.348 -0.171
C14 -0.025 2.217 -1.701
C15 -0.176 0.841 -1.824
H16 2.876 -0.157 0.349
H17 1.980 -1.352 -0.767
H18 0.507 -0.115 2.912
H19 1.560 -1.444 3.340
H20 2.217 0.005 2.649
H21 0.185 -2.987 1.868
H22 -1.365 -3.179 0.095
H23 -1.616 -2.884 -2.315
H24 -1.737 -1.212 -2.971
H25 -1.602 0.072 1.141
H26 -1.322 2.548 1.421
H27 0.457 2.783 -2.461
H28 0.157 0.340 -2.744

Relaxed positions:
C1 2.062 -0.897 0.220
C2 1.251 -1.232 1.229
C3 1.397 -0.652 2.605
C4 0.195 -2.244 1.065
C5 -0.719 -2.337 0.083
C6 -0.965 -1.399 -1.024
C7 -1.454 -1.859 -2.187
C8 -0.761 0.058 -0.834
C9 -1.175 0.681 0.347
C10 -1.020 2.046 0.521
C11 -0.434 2.811 -0.489
C12 -0.262 4.224 -0.309
N13 -0.124 5.364 -0.162
C14 -0.016 2.202 -1.673
C15 -0.184 0.836 -1.838
H16 2.850 -0.168 0.356
H17 1.958 -1.351 -0.756
H18 0.495 -0.109 2.891
H19 1.542 -1.444 3.341
H20 2.243 0.030 2.659
H21 0.170 -3.012 1.831
H22 -1.360 -3.212 0.087
H23 -1.636 -2.915 -2.333
H24 -1.690 -1.191 -3.002
H25 -1.623 0.087 1.132
H26 -1.347 2.525 1.433
H27 0.443 2.798 -2.448
H28 0.161 0.360 -2.746

Forces:
C1 0.373 -0.033 -0.606
C2 1.160 0.666 -0.259
C3 -2.477 -2.607 0.423
C4 -0.543 0.563 -0.779
C5 1.017 1.574 0.058
C6 -0.498 -0.912 -1.394
C7 1.600 3.021 3.148
C8 -0.554 -2.250 -0.005
C9 0.160 0.734 0.794
C10 0.285 1.146 -0.601
C11 0.551 -0.181 -1.098
C12 -1.394 -10.418 -1.064
N13 1.033 9.340 1.152
C14 -0.493 -0.106 1.841
C15 0.401 0.618 -1.363
H16 -0.775 -0.505 0.111
H17 -0.075 0.232 0.653
H18 0.023 0.158 0.018
H19 -0.010 0.473 -0.369
H20 2.109 1.719 -0.003
H21 -0.116 -0.562 0.358
H22 -0.771 -1.122 -0.012
H23 -0.455 -2.646 -0.379
H24 -0.316 0.629 -0.989
H25 -0.112 -0.063 -0.132
H26 -0.176 -0.139 0.402
H27 0.169 0.420 -0.416
H28 -0.114 0.251 0.508

Work:
C1 0.006
C2 0.019
C3 0.064
C4 0.013
C5 0.013
C6 0.015
C7 0.088
C8 0.046
C9 0.008
C10 0.013
C11 0.012
C12 0.265
N13 0.082
C14 0.024
C15 0.006
H16 0.013
H17 0.005
H18 0.000
H19 0.000
H20 0.049
H21 0.001
H22 0.017
H23 0.049
H24 0.015
H25 0.001
H26 0.006
H27 -0.001
H28 0.002

Sum of the work: 0.832 eV. Energy above the relaxed shape: 0.803 eV

## c1ccc([C@H]2O[C@@H]2[C@H]2CO2)cc1

Positions:
C1 -1.661 2.462 2.078
C2 -0.539 1.874 2.651
C3 0.102 0.712 2.100
C4 -0.510 0.211 0.900
C5 0.134 -0.968 0.273
O6 -0.645 -1.712 -0.671
C7 0.486 -0.989 -1.153
C8 1.605 -1.824 -1.653
C9 1.979 -1.806 -3.065
O10 2.753 -1.098 -2.090
C11 -1.638 0.799 0.332
C12 -2.210 1.920 0.920
H13 -2.108 3.333 2.535
H14 -0.111 2.286 3.554
H15 0.901 0.287 2.515
H16 0.729 -1.587 0.937
H17 0.254 -0.107 -1.743
H18 1.816 -2.711 -1.065
H19 1.424 -1.176 -3.747
H20 2.469 -2.669 -3.496
H21 -2.071 0.360 -0.557
H22 -3.090 2.367 0.479

Relaxed positions:
C1 -1.661 2.462 2.078
C2 -0.539 1.874 2.651
C3 0.032 0.749 2.065
C4 -0.510 0.211 0.900
C5 0.134 -0.968 0.273
O6 -0.645 -1.712 -0.671
C7 0.486 -0.989 -1.153
C8 1.605 -1.824 -1.653
C9 1.979 -1.806 -3.065
O10 2.753 -1.098 -2.090
C11 -1.638 0.799 0.332
C12 -2.210 1.920 0.920
H13 -2.108 3.333 2.535
H14 -0.111 2.286 3.554
H15 0.901 0.287 2.515
H16 0.729 -1.587 0.937
H17 0.254 -0.107 -1.743
H18 1.816 -2.711 -1.065
H19 1.424 -1.176 -3.747
H20 2.469 -2.669 -3.496
H21 -2.071 0.360 -0.557
H22 -3.090 2.367 0.479

Forces:
C1 0.189 -0.267 -0.073
C2 1.189 -1.232 -0.062
C3 -5.607 3.052 -2.803
C4 1.176 -0.071 1.207
C5 -0.083 -0.013 -0.126
O6 -0.010 -0.053 -0.040
C7 0.011 0.014 -0.006
C8 -0.004 -0.016 0.020
C9 0.038 -0.035 0.032
O10 -0.010 -0.005 -0.017
C11 0.148 0.066 0.235
C12 -0.016 0.006 -0.007
H13 0.033 -0.012 0.022
H14 -0.074 0.136 0.071
H15 3.001 -1.597 1.556
H16 -0.002 -0.010 -0.011
H17 0.001 0.001 0.005
H18 0.002 0.008 -0.014
H19 -0.022 0.023 -0.023
H20 -0.007 0.015 0.004
H21 0.049 -0.017 0.035
H22 -0.001 0.006 -0.004

Work:
C1 0.000
C2 0.000
C3 0.302
C4 0.000
C5 0.000
O6 0.000
C7 0.000
C8 0.000
C9 0.000
O10 0.000
C11 0.000
C12 0.000
H13 0.000
H14 0.000
H15 0.000
H16 0.000
H17 0.000
H18 0.000
H19 0.000
H20 0.000
H21 0.000
H22 0.000

Sum of the work: 0.302 eV. Energy above the relaxed shape: 0.289 eV